Calculated heats of reaction (gas phase, 298.15 K, ±0.02 to 0.05 eV)

| reaction | type | ΔH (eV) |
| --- | --- | --- |
| Clc1nc(C=Nc2cccc3cncnc23)n[nH]1 + [H][H] -> Clc1nc(CNc2cccc3cncnc23)n[nH]1 | hydrogenation of the C=N bond | -1.230 |
| Clc1nc(C=Nc2cccc3cncnc23)n[nH]1 + O[N+](=O)[O-] -> O=[N+]([O-])c1cc(N=Cc2n[nH]c(Cl)n2)c2ncncc2c1 + O | nitration of the aromatic ring with nitric acid | -1.260 |
| Clc1nc(C=Nc2cccc3cncnc23)n[nH]1 + O[N+](=O)[O-] -> O=[N+]([O-])c1ncnc2c(N=Cc3n[nH]c(Cl)n3)cccc12 + O | nitration of the aromatic ring with nitric acid | -1.084 |
| Clc1nc(C=Nc2cccc3cncnc23)n[nH]1 + ClCl -> Clc1nc(C=Nc2ccc(Cl)c3cncnc23)n[nH]1 + Cl | chlorination of the aromatic ring | -1.225 |
| Clc1nc(C=Nc2cccc3cncnc23)n[nH]1 + ClCl -> Clc1cc(N=Cc2n[nH]c(Cl)n2)c2ncncc2c1 + Cl | chlorination of the aromatic ring | -1.242 |
| OCCN=CC=Cc1cccs1 + O[N+](=O)[O-] -> O=[N+]([O-])c1csc(C=CC=NCCO)c1 + O | nitration of the aromatic ring with nitric acid | -1.223 |
| OCCN=CC=Cc1cccs1 + ClCl -> OCCN=CC=Cc1ccc(Cl)s1 + Cl | chlorination of the aromatic ring | -1.097 |
| OCCN=CC=Cc1cccs1 + C -> C=CC=NCCO + Cc1cccs1 | exchange of groups with methane | 0.393 |
| OCCN=CC=Cc1cccs1 + C -> CCO + CN=CC=Cc1cccs1 | exchange of groups with methane | 0.251 |
| OCCN=CC=Cc1cccs1 + Cl -> OCCN=CC(Cl)Cc1cccs1 | addition of hydrogen chloride to the C=C bond | -0.344 |
| OCCN=CC=Cc1cccs1 + BrBr -> OCCN=CC(Br)C(Br)c1cccs1 | addition of bromine to the C=C bond | -0.837 |
| OCCN=CC=Cc1cccs1 + ClCl -> OCCN=CC=Cc1cc(Cl)cs1 + Cl | chlorination of the aromatic ring | -1.183 |
| OCCN=CC=Cc1cccs1 + O -> OCCN=CCC(O)c1cccs1 | addition of water to the C=C bond | -0.170 |
| CC(=O)OCN=CCCO + C -> C=NCOC(C)=O + CCCO | exchange of groups with methane | 0.484 |
| CC(=O)OCN=CCCO + [H][H] -> CC(=O)OCNCCCO | hydrogenation of the C=N bond | -0.962 |
| CC(=O)OCN=CCCO -> CC(=O)OCN=CCC=O + [H][H] | loss of hydrogen from the alcohol | 0.907 |
| CC(=O)OCN=CCCO -> C=CC=NCOC(C)=O + O | loss of water | 0.381 |
| CC(=O)OCN=CCCO + O -> CC(=O)O + OCCC=NCO | hydrolysis of the C(=O)-O bond | 0.128 |
| CC(=O)OCN=CCCO + C -> CC=NCOC(C)=O + CCO | exchange of groups with methane | 0.223 |
| CC(=O)OCN=CCCO + ClCl -> CC(=O)OCN=CCC(O)Cl + Cl | chlorination of a saturated carbon | -1.345 |
| CC(=O)OCN=CCCO + ClCl -> CC(=O)OC(Cl)N=CCCO + Cl | chlorination of a saturated carbon | -1.243 |
| CNC(=O)C(N)C#N + O -> CNC(=O)C(N)C(N)=O | addition of water to the C≡N bond | -1.206 |
| CNC(=O)C(N)C#N + O -> CN + N#CC(N)C(=O)O | hydrolysis of the C(=O)-N bond | 0.436 |
| CNC(=O)C(N)C#N + C -> CC(N)C#N + CNC=O | exchange of groups with methane | 0.248 |
| CNC(=O)C(N)C#N + ClCl -> CNC(=O)C(N)(Cl)C#N + Cl | chlorination of a saturated carbon | -1.246 |
| CNC(=O)C(N)C#N + ClCl -> N#CC(N)C(=O)NCCl + Cl | chlorination of a saturated carbon | -1.246 |
| CNC(=O)C(N)C#N + C -> C#N + CNC(=O)C(C)N | exchange of groups with methane | 0.151 |
| COC(=O)C1CCCC(c2ccccc2)O1 + C -> CC1CCCC(c2ccccc2)O1 + COC=O | exchange of groups with methane | 0.186 |
| COC(=O)C1CCCC(c2ccccc2)O1 + ClCl -> COC(=O)C1CCCC(Cl)(c2ccccc2)O1 + Cl | chlorination of a saturated carbon | -1.474 |
| COC(=O)C1CCCC(c2ccccc2)O1 + O -> CO + O=C(O)C1CCCC(c2ccccc2)O1 | hydrolysis of the C(=O)-O bond | 0.184 |
| COC(=O)C1CCCC(c2ccccc2)O1 + ClCl -> COC(=O)C1CCCC(c2ccccc2Cl)O1 + Cl | chlorination of the aromatic ring | -1.308 |
| COC(=O)C1CCCC(c2ccccc2)O1 + O[N+](=O)[O-] -> COC(=O)C1CCCC(c2ccc([N+](=O)[O-])cc2)O1 + O | nitration of the aromatic ring with nitric acid | -1.349 |
| COC(=O)C1CCCC(c2ccccc2)O1 + ClCl -> COC(=O)C1CCCC(c2ccc(Cl)cc2)O1 + Cl | chlorination of the aromatic ring | -1.285 |
| COC(=O)C1CCCC(c2ccccc2)O1 + ClCl -> COC(=O)C1(Cl)CCCC(c2ccccc2)O1 + Cl | chlorination of a saturated carbon | -1.388 |
| COC(=O)C1CCCC(c2ccccc2)O1 + O[N+](=O)[O-] -> COC(=O)C1CCCC(c2ccccc2[N+](=O)[O-])O1 + O | nitration of the aromatic ring with nitric acid | -1.240 |
| CC(=O)Nc1cc(-c2ccc(C)cc2)on1 + O[N+](=O)[O-] -> CC(=O)Nc1cc(-c2ccc(C)c([N+](=O)[O-])c2)on1 + O | nitration of the aromatic ring with nitric acid | -1.201 |
| CC(=O)Nc1cc(-c2ccc(C)cc2)on1 + ClCl -> CC(=O)Nc1cc(-c2ccc(CCl)cc2)on1 + Cl | chlorination of a saturated carbon | -1.163 |
| CC(=O)Nc1cc(-c2ccc(C)cc2)on1 + ClCl -> Cc1ccc(-c2cc(NC(=O)CCl)no2)cc1 + Cl | chlorination of a saturated carbon | -1.132 |
| CC(=O)Nc1cc(-c2ccc(C)cc2)on1 + ClCl -> CC(=O)Nc1noc(-c2ccc(C)cc2)c1Cl + Cl | chlorination of the aromatic ring | -0.983 |
| CC(=O)Nc1cc(-c2ccc(C)cc2)on1 + ClCl -> CC(=O)Nc1cc(-c2ccc(C)c(Cl)c2)on1 + Cl | chlorination of the aromatic ring | -1.292 |
| CC(=O)Nc1cc(-c2ccc(C)cc2)on1 + C -> CC + Cc1ccc(-c2cc(NC=O)no2)cc1 | exchange of groups with methane | 0.395 |
| CC(=O)Nc1cc(-c2ccc(C)cc2)on1 + O[N+](=O)[O-] -> CC(=O)Nc1cc(-c2ccc(C)cc2[N+](=O)[O-])on1 + O | nitration of the aromatic ring with nitric acid | -1.030 |
| CC(=O)Nc1cc(-c2ccc(C)cc2)on1 + O -> CC(=O)O + Cc1ccc(-c2cc(N)no2)cc1 | hydrolysis of the C(=O)-N bond | 0.091 |
| COC(=O)NCS + ClCl -> O=C(NCS)OCCl + Cl | chlorination of a saturated carbon | -1.240 |
| COC(=O)NCS + O -> CO + O=C(O)NCS | hydrolysis of the C(=O)-O bond | 0.193 |
| COC(=O)NCS + ClCl -> COC(=O)NC(S)Cl + Cl | chlorination of a saturated carbon | -1.165 |
| COC(=O)NCS + O -> COC(=O)O + NCS | hydrolysis of the C(=O)-N bond | 0.337 |
| C#CCOC(=O)c1cccc(C(=O)OC)c1 + O -> C#CCO + COC(=O)c1cccc(C(=O)O)c1 | hydrolysis of the C(=O)-O bond | 0.143 |
| C#CCOC(=O)c1cccc(C(=O)OC)c1 + O[N+](=O)[O-] -> C#CCOC(=O)c1cc(C(=O)OC)ccc1[N+](=O)[O-] + O | nitration of the aromatic ring with nitric acid | -0.965 |
| C#CCOC(=O)c1cccc(C(=O)OC)c1 + [H][H] -> C=CCOC(=O)c1cccc(C(=O)OC)c1 | hydrogenation of the C#C bond to C=C | -1.867 |
| C#CCOC(=O)c1cccc(C(=O)OC)c1 + ClCl -> C#CCOC(=O)c1cc(Cl)cc(C(=O)OC)c1 + Cl | chlorination of the aromatic ring | -1.222 |
| C#CCOC(=O)c1cccc(C(=O)OC)c1 + O -> C#CCOC(=O)c1cccc(C(=O)O)c1 + CO | hydrolysis of the C(=O)-O bond | 0.222 |
| C#CCOC(=O)c1cccc(C(=O)OC)c1 + ClCl -> C#CCOC(=O)c1cc(C(=O)OC)ccc1Cl + Cl | chlorination of the aromatic ring | -1.036 |
| C#CCOC(=O)c1cccc(C(=O)OC)c1 + O[N+](=O)[O-] -> C#CCOC(=O)c1cc(C(=O)OC)cc([N+](=O)[O-])c1 + O | nitration of the aromatic ring with nitric acid | -1.217 |
| C#CCOC(=O)c1cccc(C(=O)OC)c1 + ClCl -> C#CC(Cl)OC(=O)c1cccc(C(=O)OC)c1 + Cl | chlorination of a saturated carbon | -1.139 |
| COC(=O)C1CCCC(C(C)=O)C1 + O -> CC(=O)C1CCCC(C(=O)O)C1 + CO | hydrolysis of the C(=O)-O bond | 0.219 |
| COC(=O)C1CCCC(C(C)=O)C1 + [H][H] -> COC(=O)C1CCCC(C(C)O)C1 | hydrogenation of the C=O bond | -0.576 |
| COC(=O)C1CCCC(C(C)=O)C1 + ClCl -> COC(=O)C1CC(Cl)CC(C(C)=O)C1 + Cl | chlorination of a saturated carbon | -1.378 |
| COC(=O)C1CCCC(C(C)=O)C1 + C -> CC=O + COC(=O)C1CCCC(C)C1 | exchange of groups with methane | 0.369 |
| COC(=O)C1CCCC(C(C)=O)C1 + CN -> CN=C(C)C1CCCC(C(=O)OC)C1 + O | imine formation with methylamine | -0.009 |
| COC(=O)C1CCCC(C(C)=O)C1 + CO -> COC(=O)C1CCCC(C(C)(O)OC)C1 | addition of methanol to the carbonyl group | -0.342 |
| COC(=O)C1CCCC(C(C)=O)C1 + C -> CC(=O)C1CCCC(C)C1 + COC=O | exchange of groups with methane | 0.380 |
| COC(=O)C1CCCC(C(C)=O)C1 + ClCl -> COC(=O)C1(Cl)CCCC(C(C)=O)C1 + Cl | chlorination of a saturated carbon | -1.270 |
| CC(=O)Nc1ccc2ccccc2n1 + C -> CC + O=CNc1ccc2ccccc2n1 | exchange of groups with methane | 0.386 |
| CC(=O)Nc1ccc2ccccc2n1 + O[N+](=O)[O-] -> CC(=O)Nc1ccc2cc([N+](=O)[O-])ccc2n1 + O | nitration of the aromatic ring with nitric acid | -1.326 |
| CC(=O)Nc1ccc2ccccc2n1 + ClCl -> CC(=O)Nc1cc(Cl)c2ccccc2n1 + Cl | chlorination of the aromatic ring | -1.262 |
| CC(=O)Nc1ccc2ccccc2n1 + O -> CC(=O)O + Nc1ccc2ccccc2n1 | hydrolysis of the C(=O)-N bond | 0.040 |
| CC(=O)Nc1ccc2ccccc2n1 + O[N+](=O)[O-] -> CC(=O)Nc1ccc2c([N+](=O)[O-])cccc2n1 + O | nitration of the aromatic ring with nitric acid | -1.160 |
| CC(=O)Nc1ccc2ccccc2n1 + ClCl -> O=C(CCl)Nc1ccc2ccccc2n1 + Cl | chlorination of a saturated carbon | -1.136 |
| CC(=O)Nc1ccc2ccccc2n1 + ClCl -> CC(=O)Nc1nc2ccccc2cc1Cl + Cl | chlorination of the aromatic ring | -1.115 |
| FC(F)(F)N1CCCCc2n[nH]cc21 + ClCl -> FC(F)(F)N1CC(Cl)CCc2n[nH]cc21 + Cl | chlorination of a saturated carbon | -1.316 |
| FC(F)(F)N1CCCCc2n[nH]cc21 + O[N+](=O)[O-] -> O=[N+]([O-])c1[nH]nc2c1N(C(F)(F)F)CCCC2 + O | nitration of the aromatic ring with nitric acid | -1.037 |
| FC(F)(F)N1CCCCc2n[nH]cc21 + ClCl -> FC(F)(F)N1CCCCc2n[nH]c(Cl)c21 + Cl | chlorination of the aromatic ring | -1.056 |
| FC(F)(F)N1CCCCc2n[nH]cc21 + ClCl -> FC(F)(F)N1c2c[nH]nc2CCCC1Cl + Cl | chlorination of a saturated carbon | -1.328 |
| CC(C)N1COCC(C(C)(C)C)C2CC2C1 + C -> CC(C)C + CC1COCN(C(C)C)CC2CC12 | exchange of groups with methane | 0.076 |
| CC(C)N1COCC(C(C)(C)C)C2CC2C1 + C -> CC + CCN1COCC(C(C)(C)C)C2CC2C1 | exchange of groups with methane | 0.173 |
| CC(C)N1COCC(C(C)(C)C)C2CC2C1 + ClCl -> CC(C)N1COCC(Cl)(C(C)(C)C)C2CC2C1 + Cl | chlorination of a saturated carbon | -1.120 |
| CC(C)N1COCC(C(C)(C)C)C2CC2C1 + [H][H] -> CC1CCN(C(C)C)COCC1C(C)(C)C | opening of the three-membered ring with hydrogen | -1.214 |
| CC(C)N1COCC(C(C)(C)C)C2CC2C1 + ClCl -> CC(CCl)N1COCC(C(C)(C)C)C2CC2C1 + Cl | chlorination of a saturated carbon | -1.050 |
| CC(C)N1COCC(C(C)(C)C)C2CC2C1 + [H][H] -> CC1CC(C(C)(C)C)COCN(C(C)C)C1 | opening of the three-membered ring with hydrogen | -1.375 |